# Enthalpies of homolysis of C=Cc1cccc(S)c1C=C (computed, gas phase, 298.15 K, from a machine-learned potential, ±0.02 eV)

{"bond": "C-C", "radicals_formed": "C=Cc1[c]c(S)ccc1 + [CH]=C", "enthalpy_of_homolysis_ev": 4.931}
{"bond": "C-C", "radicals_formed": "[CH]=C + C=Cc1[c]cccc1S", "enthalpy_of_homolysis_ev": 4.928}
{"bond": "C-H", "radicals_formed": "C=Cc1cc[c]c(S)c1C=C + [H]", "enthalpy_of_homolysis_ev": 4.892}
{"bond": "C-H", "radicals_formed": "C=Cc1[c]ccc(S)c1C=C + [H]", "enthalpy_of_homolysis_ev": 4.890}
{"bond": "C-H", "radicals_formed": "C=Cc1c[c]cc(S)c1C=C + [H]", "enthalpy_of_homolysis_ev": 4.889}
{"bond": "C-H", "radicals_formed": "[CH]=Cc1cccc(S)c1C=C + [H]", "enthalpy_of_homolysis_ev": 4.825}
{"bond": "C-H", "radicals_formed": "[CH]=Cc1c(S)cccc1C=C + [H]", "enthalpy_of_homolysis_ev": 4.813}
{"bond": "C-H", "radicals_formed": "C=[C]c1cccc(S)c1C=C + [H]", "enthalpy_of_homolysis_ev": 4.429}
{"bond": "C-H", "radicals_formed": "C=[C]c1c(S)cccc1C=C + [H]", "enthalpy_of_homolysis_ev": 4.294}
{"bond": "C-S", "radicals_formed": "C=Cc1[c]cccc1C=C + [SH]", "enthalpy_of_homolysis_ev": 3.758}
{"bond": "S-H", "radicals_formed": "C=Cc1cccc([S])c1C=C + [H]", "enthalpy_of_homolysis_ev": 3.503}